# Computed isomers of C8H14OSi (isolated molecules, 298.15 K, ±0.8 kJ/mol)

isomer                    enthalpy above the lowest of these (kJ/mol)
C=C(C=O)/C=C/[Si](C)(C)C  0.0
C=C(C=O)/C=C\[Si](C)(C)C  12.7